## Isomers (calculated, gas phase, 298.15 K)

### C14H19FN4O2S (±1.3 kJ/mol)

{"isomer": "O=C(N[C@@]1(F)CCO[C@H]1Sc1ccccn1)N1CCCNC1", "delta_h_relative_to_the_lowest_isomer_listed_kj_per_mol": 0.7}
{"isomer": "O=C(N[C@@]1(F)CCO[C@@H]1Sc1ccccn1)N1CCCNC1", "delta_h_relative_to_the_lowest_isomer_listed_kj_per_mol": 0.0}

### C11H10F3NO3 (±1.2 kJ/mol)

{"isomer": "O=C(OC[C@@H]1C[C@@H]1OC(F)(F)F)c1cccnc1", "delta_h_relative_to_the_lowest_isomer_listed_kj_per_mol": 3.6}
{"isomer": "O=C(OC[C@@H]1C[C@H]1OC(F)(F)F)c1cccnc1", "delta_h_relative_to_the_lowest_isomer_listed_kj_per_mol": 0.0}

### C8H14ClF2N5O (±1.1 kJ/mol)

{"isomer": "N#CC(F)(F)[C@@H]1N[C@](N)(CO)[C@@H](Cl)C[C@@H]1NN", "delta_h_relative_to_the_lowest_isomer_listed_kj_per_mol": 0.0}
{"isomer": "N#CC(F)(F)[C@@H]1N[C@@](N)(CO)[C@@H](Cl)C[C@H]1NN", "delta_h_relative_to_the_lowest_isomer_listed_kj_per_mol": 14.7}
{"isomer": "N#CC(F)(F)[C@@H]1N[C@@](N)(CO)[C@H](Cl)C[C@H]1NN", "delta_h_relative_to_the_lowest_isomer_listed_kj_per_mol": 8.2}
{"isomer": "N#CC(F)(F)[C@@H]1N[C@@](N)(CO)[C@H](Cl)C[C@@H]1NN", "delta_h_relative_to_the_lowest_isomer_listed_kj_per_mol": 9.1}

### C10H11BrO2 (±2 kJ/mol)

{"isomer": "CCc1cccc(C(=O)OCBr)c1", "delta_h_relative_to_the_lowest_isomer_listed_kj_per_mol": 42.9}
{"isomer": "CCc1cccc(Br)c1C(=O)OC", "delta_h_relative_to_the_lowest_isomer_listed_kj_per_mol": 63.3}
{"isomer": "O=C(O)C[C@@H](Br)Cc1ccccc1", "delta_h_relative_to_the_lowest_isomer_listed_kj_per_mol": 0.0}
{"isomer": "C=Cc1cc(OC)cc(CO)c1Br", "delta_h_relative_to_the_lowest_isomer_listed_kj_per_mol": 189.2}
{"isomer": "O=C(CBr)[C@@H](O)Cc1ccccc1", "delta_h_relative_to_the_lowest_isomer_listed_kj_per_mol": 89.5}
{"isomer": "O=C[C@@H](Br)CCOc1ccccc1", "delta_h_relative_to_the_lowest_isomer_listed_kj_per_mol": 137.6}